Calculated electron affinities of radicals (gas phase, 298.15 K, ±0.5 kcal/mol)

radical	anion	electron affinity (kcal/mol)
[N-]=[N+]=NC(=O)[CH]CC(=O)O	[N-]=[N+]=NC(=O)[CH-]CC(=O)O	70.6
[N-]=[N+]=NC(=O)C[CH]C(=O)O	[N-]=[N+]=NC(=O)C[CH-]C(=O)O	49.5
[N-]=[N+]=NC(=O)CCC([O])=O	[N-]=[N+]=NC(=O)CCC(=O)[O-]	86.9